# Computed bond dissociation enthalpies (gas phase, 298.15 K, some bonds left out, from a machine-learned potential, ±0.02 eV)

## O=C(Cc1cccs1)OP(=O)(O)O

bond: radicals formed; bond dissociation enthalpy (eV)
C-H: O=C([CH]c1cccs1)OP(=O)(O)O + [H] (hydrogen atom); 3.366
C-C: O=[C]OP(=O)(O)O + [CH2]c1cccs1; 3.452
C-O: O=[C]Cc1cccs1 + [O]P(=O)(O)O; 4.379
C-C: [CH2]C(=O)OP(=O)(O)O + [c]1cccs1; 4.431
O-P: [O]C(=O)Cc1cccs1 + O=[P](O)O; 4.772
C-H: O=C(Cc1[c]ccs1)OP(=O)(O)O + [H] (hydrogen atom); 5.014
C-H: O=C(Cc1c[c]cs1)OP(=O)(O)O + [H] (hydrogen atom); 5.021
O-H: [O]P(=O)(O)OC(=O)Cc1cccs1 + [H] (hydrogen atom); 5.045
C-H: O=C(Cc1cc[c]s1)OP(=O)(O)O + [H] (hydrogen atom); 5.125
O-P: O=C(Cc1cccs1)O[P](=O)O + [OH] (hydroxyl radical); 5.362

## O=C(O)c1ccc(CO)o1

C-O: [CH2]c1ccc(C(=O)O)o1 + [OH] (hydroxyl radical); 3.340
C-H: O=C(O)c1ccc([CH]O)o1 + [H] (hydrogen atom); 3.434
O-H: [O]Cc1ccc(C(=O)O)o1 + [H] (hydrogen atom); 4.604
C-C: O=C(O)c1cc[c]o1 + [CH2]O; 4.689
C-O: O=[C]c1ccc(CO)o1 + [OH] (hydroxyl radical); 4.710
O-H: [O]C(=O)c1ccc(CO)o1 + [H] (hydrogen atom); 4.798
C-C: O=[C]O + OCc1cc[c]o1; 4.903
C-H: O=C(O)c1c[c]c(CO)o1 + [H] (hydrogen atom); 5.221
C-H: O=C(O)c1[c]cc(CO)o1 + [H] (hydrogen atom); 5.236

## CC(C)Oc1nnno1

C-O: C[CH]C (isopropyl radical) + [O]c1nnno1; 3.435
C-C: [CH3] (methyl radical) + C[CH]Oc1nnno1; 3.988
C-H: C[C](C)Oc1nnno1 + [H] (hydrogen atom); 4.344
C-H: [CH2]C(C)Oc1nnno1 + [H] (hydrogen atom); 4.488